**Calculated proton affinities (gas phase, 298.15 K, machine-learned potential, ±0.5 kcal/mol)**

**O=C(O)C1CCN(O)C(=O)C1**

ion formed: atom; proton affinity (kcal/mol)
O=C(O)C1CCN(O)C(=[OH+])C1: O; 214.2

**O=C(O)C1CCN(S)C(=O)C1**

O=C(O)C1CCN(S)C(=[OH+])C1: O; 219.1

**O=C(O)C1CCN([N+](=O)[O-])C(=O)C1**

O=C(O)C1CCN([N+](=O)[O-])C(=[OH+])C1: O; 204.3
O=C1CC(C(O)=[OH+])CCN1[N+](=O)[O-]: O; 191.4

**O=C(O)C1CCN(c2ccccc2)C(=O)C1**

O=C(O)C1CCN(c2ccccc2)C(=[OH+])C1: O; 227.0